**Computed tautomers (isolated molecules, 298.15 K, ±0.6 kcal/mol)**

tautomer A,tautomer B,ΔH (A to B) (kcal/mol),ΔG (A to B) (kcal/mol)
O=[N+]([O-])c1cccc(OC=C(O)O)c1,O=C(O)COc1cccc([N+](=O)[O-])c1,-23.4,-22.9
O=C(O)c1cccc(OC=[N+]([O-])O)c1,O=C(O)c1cccc(OC[N+](=O)[O-])c1,-15.5,-14.9
OC=COc1cccc(Br)c1,O=CCOc1cccc(Br)c1,-4.8,-5.5